Electron affinities of radicals, calculated (gas phase, 298.15 K, ±2 kJ/mol)

radical,anion,electron affinity (kJ/mol)
[NH]N1CCN(CN)CC1,[NH-]N1CCN(CN)CC1,28
[NH]CN1CCN(N)CC1,[NH-]CN1CCN(N)CC1,114